# Computed reaction thermochemistry (isolated molecules, 298.15 K, machine-learned potential, ±3 kJ/mol)

reaction	type	ΔH (kJ/mol)
CCc1cocc1Cl + nitric acid, O[N+](=O)[O-] ⇌ CCc1c(Cl)coc1[N+](=O)[O-] + water, O	nitration of the aromatic ring with nitric acid	-107
CCc1cocc1Cl + chlorine, ClCl ⇌ CCc1coc(Cl)c1Cl + hydrogen chloride, Cl	chlorination of the aromatic ring	-110
CCc1cocc1Cl + methane, C ⇌ ethane, CC + Cc1cocc1Cl	exchange of groups with methane	10
CCc1cocc1Cl + chlorine, ClCl ⇌ CC(Cl)c1cocc1Cl + hydrogen chloride, Cl	chlorination of a saturated carbon	-119
NCc1ccc(N)o1 + chlorine, ClCl ⇌ Nc1ccc(C(N)Cl)o1 + hydrogen chloride, Cl	chlorination of a saturated carbon	-139
NCc1ccc(N)o1 + chlorine, ClCl ⇌ NCc1cc(Cl)c(N)o1 + hydrogen chloride, Cl	chlorination of the aromatic ring	-114
NCc1ccc(N)o1 + methane, C ⇌ methylamine, CN + Cc1ccc(N)o1	exchange of groups with methane	17
NCc1ccc(N)o1 + chlorine, ClCl ⇌ NCc1oc(N)cc1Cl + hydrogen chloride, Cl	chlorination of the aromatic ring	-114
Cc1nc(N)co1 + nitric acid, O[N+](=O)[O-] ⇌ Cc1nc(N)c([N+](=O)[O-])o1 + water, O	nitration of the aromatic ring with nitric acid	-132
Cc1nc(N)co1 + chlorine, ClCl ⇌ Nc1coc(CCl)n1 + hydrogen chloride, Cl	chlorination of a saturated carbon	-101
Cc1nc(N)co1 + chlorine, ClCl ⇌ Cc1nc(N)c(Cl)o1 + hydrogen chloride, Cl	chlorination of the aromatic ring	-110
COCC(C)C(C)(C)C + methane, C ⇌ CC(C)C(C)(C)C + dimethyl ether, COC	exchange of groups with methane	22
COCC(C)C(C)(C)C + chlorine, ClCl ⇌ COCC(CCl)C(C)(C)C + hydrogen chloride, Cl	chlorination of a saturated carbon	-122
COCC(C)C(C)(C)C + methane, C ⇌ neopentane, CC(C)(C)C + CCCOC	exchange of groups with methane	2
COCC(C)C(C)(C)C + chlorine, ClCl ⇌ COCC(C)C(C)(C)CCl + hydrogen chloride, Cl	chlorination of a saturated carbon	-123